Relaxed molecules: calculated positions (Å); atoms in the order of the SMILES, hydrogens last

atom x y z
C1 1.441 1.296 -1.476
N2 0.328 0.768 -0.702
C3 -0.555 1.857 -0.305
C4 0.844 0.059 0.458
C5 -0.216 -0.777 1.188
C6 0.438 -1.427 2.328
N7 0.975 -1.955 3.205
C8 -0.882 -1.836 0.301
N9 -1.863 -1.210 -0.573
H10 2.075 0.477 -1.812
H11 2.056 1.997 -0.894
H12 1.059 1.820 -2.350
H13 -1.439 1.465 0.190
H14 -0.881 2.394 -1.194
H15 -0.052 2.568 0.366
H16 1.309 0.754 1.176
H17 1.626 -0.622 0.116
H18 -1.002 -0.133 1.588
H19 -1.399 -2.548 0.941
H20 -0.092 -2.385 -0.227
H21 -2.391 -1.916 -1.066
H22 -1.378 -0.643 -1.258

Bonds of each atom but hydrogen, with their lengths:
C1: N2 1.455, H10 1.089, H11 1.099, H12 1.088
N2: C1 1.455, C3 1.457, C4 1.454
C3: N2 1.457, H13 1.086, H14 1.089, H15 1.099
C4: N2 1.454, C5 1.535, H16 1.102, H17 1.092
C5: C4 1.535, C6 1.466, C8 1.534, H18 1.092
C6: C5 1.466, N7 1.156
N7: C6 1.156
C8: C5 1.534, N9 1.455, H19 1.088, H20 1.097
N9: C8 1.455, H21 1.010, H22 1.013

Triple bond: C6#N7

SMILES: CN(C)C[C@H](C#N)CN

---

atom x y z
Si1 0.743 0.002 3.391
C2 0.021 -1.288 2.225
O3 0.008 -0.731 0.908
C4 -0.391 -1.594 -0.061
C5 -0.539 -1.213 -1.336
C6 -0.322 0.118 -1.841
C7 0.050 1.311 -1.289
C8 0.069 2.260 -2.357
C9 -0.290 1.581 -3.474
O10 -0.532 0.277 -3.184
H11 -0.061 1.234 3.332
H12 0.708 -0.555 4.758
H13 2.136 0.293 3.008
H14 0.629 -2.198 2.242
H15 -0.994 -1.562 2.528
H16 -0.572 -2.613 0.255
H17 -0.844 -1.963 -2.050
H18 0.278 1.474 -0.253
H19 0.316 3.305 -2.301
H20 -0.415 1.863 -4.502

Bonds of each atom but hydrogen, with their lengths:
Si1: C2 1.883, H11 1.472, H12 1.477, H13 1.474
C2: Si1 1.883, O3 1.430, H14 1.095, H15 1.094
O3: C2 1.430, C4 1.358
C4: O3 1.358, C5 1.339, H16 1.082
C5: C4 1.339, C6 1.440, H17 1.080
C6: C5 1.440, C7 1.366, O10 1.369
C7: C6 1.366, C8 1.429, H18 1.073
C8: C7 1.429, C9 1.356, H19 1.075
C9: C8 1.356, O10 1.358, H20 1.073
O10: C6 1.369, C9 1.358

Double bond: C4=C5
Aromatic bonds: C6:C7, C6:O10, C7:C8, C8:C9, C9:O10

SMILES: [SiH3]CO/C=C\c1ccco1